Tautomers, computed (gas phase, 298.15 K, ±1.2 kJ/mol):

tautomer A	tautomer B	ΔH (A to B) (kJ/mol)	ΔG (A to B) (kJ/mol)
N=C(O)C1=CC1	NC(=O)C1=CC1	-44	-47
N=C(O)C1C=C1	NC(=O)C1C=C1	-47	-49
NC(O)=C1C=C1	NC(=O)C1C=C1	-156	-156
N=C1CC1	NC1=CC1	56	54